**Bond dissociation enthalpies, calculated (gas phase, 298.15 K, machine-learned potential, ±1.8 kJ/mol)**

BrC=CC1CCC1

{"bond": "C-Br", "radicals_formed": "bromine atom, [Br] + [CH]=CC1CCC1", "bond_dissociation_enthalpy_kj_per_mol": 338.7}
{"bond": "C-C", "radicals_formed": "[CH]=CBr + [CH]1CCC1", "bond_dissociation_enthalpy_kj_per_mol": 425.6}
{"bond": "C-H", "radicals_formed": "Br[C]=CC1CCC1 + hydrogen atom, [H]", "bond_dissociation_enthalpy_kj_per_mol": 454.3}
{"bond": "C-H", "radicals_formed": "BrC=[C]C1CCC1 + hydrogen atom, [H]", "bond_dissociation_enthalpy_kj_per_mol": 442.4}
{"bond": "C-H", "radicals_formed": "BrC=C[C]1CCC1 + hydrogen atom, [H]", "bond_dissociation_enthalpy_kj_per_mol": 353.0}
{"bond": "C-H", "radicals_formed": "BrC=CC1[CH]CC1 + hydrogen atom, [H]", "bond_dissociation_enthalpy_kj_per_mol": 421.7}
{"bond": "C-H", "radicals_formed": "BrC=CC1C[CH]C1 + hydrogen atom, [H]", "bond_dissociation_enthalpy_kj_per_mol": 420.1}

CC(C)CCCN(C)C

{"bond": "C-C", "radicals_formed": "methyl radical, [CH3] + C[CH]CCCN(C)C", "bond_dissociation_enthalpy_kj_per_mol": 368.7}
{"bond": "C-C", "radicals_formed": "isopropyl radical, C[CH]C + [CH2]CCN(C)C", "bond_dissociation_enthalpy_kj_per_mol": 364.6}
{"bond": "C-C", "radicals_formed": "[CH2]C(C)C + [CH2]CN(C)C", "bond_dissociation_enthalpy_kj_per_mol": 370.4}
{"bond": "C-C", "radicals_formed": "[CH2]CC(C)C + [CH2]N(C)C", "bond_dissociation_enthalpy_kj_per_mol": 337.5}
{"bond": "C-N", "radicals_formed": "[CH2]CCC(C)C + C[N]C", "bond_dissociation_enthalpy_kj_per_mol": 331.5}
{"bond": "C-N", "radicals_formed": "C[N]CCCC(C)C + methyl radical, [CH3]", "bond_dissociation_enthalpy_kj_per_mol": 325.7}
{"bond": "C-H", "radicals_formed": "[CH2]C(C)CCCN(C)C + hydrogen atom, [H]", "bond_dissociation_enthalpy_kj_per_mol": 425.0}
{"bond": "C-H", "radicals_formed": "C[C](C)CCCN(C)C + hydrogen atom, [H]", "bond_dissociation_enthalpy_kj_per_mol": 403.2}
{"bond": "C-H", "radicals_formed": "CC(C)[CH]CCN(C)C + hydrogen atom, [H]", "bond_dissociation_enthalpy_kj_per_mol": 415.6}
{"bond": "C-H", "radicals_formed": "CC(C)C[CH]CN(C)C + hydrogen atom, [H]", "bond_dissociation_enthalpy_kj_per_mol": 409.7}
{"bond": "C-H", "radicals_formed": "CC(C)CC[CH]N(C)C + hydrogen atom, [H]", "bond_dissociation_enthalpy_kj_per_mol": 385.2}
{"bond": "C-H", "radicals_formed": "[CH2]N(C)CCCC(C)C + hydrogen atom, [H]", "bond_dissociation_enthalpy_kj_per_mol": 387.0}

CC(Br)CS

{"bond": "C-C", "radicals_formed": "methyl radical, [CH3] + SC[CH]Br", "bond_dissociation_enthalpy_kj_per_mol": 371.8}
{"bond": "C-Br", "radicals_formed": "C[CH]CS + bromine atom, [Br]", "bond_dissociation_enthalpy_kj_per_mol": 292.8}
{"bond": "C-C", "radicals_formed": "C[CH]Br + [CH2]S", "bond_dissociation_enthalpy_kj_per_mol": 347.2}
{"bond": "C-S", "radicals_formed": "[CH2]C(C)Br + sulfanyl radical, [SH]", "bond_dissociation_enthalpy_kj_per_mol": 304.1}
{"bond": "C-H", "radicals_formed": "[CH2]C(Br)CS + hydrogen atom, [H]", "bond_dissociation_enthalpy_kj_per_mol": 416.7}
{"bond": "C-H", "radicals_formed": "C[C](Br)CS + hydrogen atom, [H]", "bond_dissociation_enthalpy_kj_per_mol": 400.8}
{"bond": "C-H", "radicals_formed": "CC(Br)[CH]S + hydrogen atom, [H]", "bond_dissociation_enthalpy_kj_per_mol": 386.3}
{"bond": "S-H", "radicals_formed": "CC(Br)C[S] + hydrogen atom, [H]", "bond_dissociation_enthalpy_kj_per_mol": 363.7}